# Reaction energies, computed (gas phase, 298.15 K, ±0.3 to 1 kcal/mol)

reaction,type,reaction enthalpy (kcal/mol),Gibbs energy of reaction (kcal/mol)
COC(=O)c1ccc(Cl)nc1 + O → CO + O=C(O)c1ccc(Cl)nc1,hydrolysis of the C(=O)-O bond,5.2,4.1
COC(=O)c1ccc(Cl)nc1 + C → COC=O + Cc1ccc(Cl)nc1,exchange of groups with methane,8.9,6.2
COC(=O)c1ccc(Cl)nc1 + ClCl → COC(=O)c1ccc(Cl)nc1Cl + Cl,chlorination of the aromatic ring,-24.7,-24.1
COC(=O)c1ccc(Cl)nc1 + ClCl → COC(=O)c1cnc(Cl)c(Cl)c1 + Cl,chlorination of the aromatic ring,-26.0,-25.3
N=CN + [H][H] → NCN,hydrogenation of the C=N bond,-12.9,-4.0
CCN=CCN(C)C + C → CC=NCC + CN(C)C,exchange of groups with methane,3.0,1.7
CCN=CCN(C)C + C → C=NCC + CCN(C)C,exchange of groups with methane,8.0,6.2
CCN=CCN(C)C + ClCl → CCN=CCN(C)CCl + Cl,chlorination of a saturated carbon,-34.0,-33.7
CCN=CCN(C)C + [H][H] → CCNCCN(C)C,hydrogenation of the C=N bond,-20.9,-11.9
O=c1cc([N+](=O)[O-])cc[nH]1 + ClCl → O=c1[nH]ccc([N+](=O)[O-])c1Cl + Cl,chlorination of the aromatic ring,-21.3,-20.9
O=c1cc([N+](=O)[O-])cc[nH]1 + O[N+](=O)[O-] → O=c1cc([N+](=O)[O-])c([N+](=O)[O-])c[nH]1 + O,nitration of the aromatic ring with nitric acid,-18.7,-17.3
O=c1cc([N+](=O)[O-])cc[nH]1 + O[N+](=O)[O-] → O=c1[nH]ccc([N+](=O)[O-])c1[N+](=O)[O-] + O,nitration of the aromatic ring with nitric acid,-15.3,-13.9
O=c1cc([N+](=O)[O-])cc[nH]1 + ClCl → O=c1cc([N+](=O)[O-])cc(Cl)[nH]1 + Cl,chlorination of the aromatic ring,-26.7,-26.2
COC(CCc1ccccc1)=NCC(C)C + O[N+](=O)[O-] → COC(CCc1cccc([N+](=O)[O-])c1)=NCC(C)C + O,nitration of the aromatic ring with nitric acid,-31.4,-29.6
COC(CCc1ccccc1)=NCC(C)C + [H][H] → COC(CCc1ccccc1)NCC(C)C,hydrogenation of the C=N bond,-10.9,-3.2
COC(CCc1ccccc1)=NCC(C)C + ClCl → COC(CCc1ccccc1Cl)=NCC(C)C + Cl,chlorination of the aromatic ring,-29.0,-28.6
COC(CCc1ccccc1)=NCC(C)C + O[N+](=O)[O-] → COC(CCc1ccc([N+](=O)[O-])cc1)=NCC(C)C + O,nitration of the aromatic ring with nitric acid,-31.5,-29.5
Cc1ccc(-c2cc(CCl)no2)cc1 + O[N+](=O)[O-] → Cc1ccc(-c2cc(CCl)no2)c([N+](=O)[O-])c1 + O,nitration of the aromatic ring with nitric acid,-24.0,-22.4
Cc1ccc(-c2cc(CCl)no2)cc1 + ClCl → ClCc1ccc(-c2cc(CCl)no2)cc1 + Cl,chlorination of a saturated carbon,-26.7,-25.5
Cc1ccc(-c2cc(CCl)no2)cc1 + C → CCl + Cc1ccc(-c2cc(C)no2)cc1,exchange of groups with methane,1.3,-0.2
Cc1ccc(-c2cc(CCl)no2)cc1 + ClCl → Cc1ccc(-c2cc(CCl)no2)c(Cl)c1 + Cl,chlorination of the aromatic ring,-27.4,-26.4
CC#CCCCS(C)(=O)=O + C → CC#CCC + CCS(C)(=O)=O,exchange of groups with methane,3.1,0.1
CC#CCCCS(C)(=O)=O + ClCl → CC#CC(Cl)CCS(C)(=O)=O + Cl,chlorination of a saturated carbon,-27.7,-27.5
CC#CCCCS(C)(=O)=O + [H][H] → CC=CCCCS(C)(=O)=O,hydrogenation of the C#C bond to C=C,-38.4,-28.9
CC#CCCCS(C)(=O)=O + ClCl → CC#CCC(Cl)CS(C)(=O)=O + Cl,chlorination of a saturated carbon,-29.5,-29.1
CC(=O)Oc1cc(S(C)(=O)=O)n[nH]1 + ClCl → CC(=O)Oc1cc(S(=O)(=O)CCl)n[nH]1 + Cl,chlorination of a saturated carbon,-23.1,-22.4
CC(=O)Oc1cc(S(C)(=O)=O)n[nH]1 + ClCl → CS(=O)(=O)c1cc(OC(=O)CCl)[nH]n1 + Cl,chlorination of a saturated carbon,-21.4,-20.5
CC(=O)Oc1cc(S(C)(=O)=O)n[nH]1 + O[N+](=O)[O-] → CC(=O)Oc1[nH]nc(S(C)(=O)=O)c1[N+](=O)[O-] + O,nitration of the aromatic ring with nitric acid,-19.7,-17.8
CC(=O)Oc1cc(S(C)(=O)=O)n[nH]1 + O → CC(=O)O + CS(=O)(=O)c1cc(O)[nH]n1,hydrolysis of the C(=O)-O bond,-0.8,-2.6
CC(=O)NC1CCN(c2ccccc2)C(=O)C1 + C → CC + O=CNC1CCN(c2ccccc2)C(=O)C1,exchange of groups with methane,9.1,8.7
CC(=O)NC1CCN(c2ccccc2)C(=O)C1 + ClCl → CC(=O)NC1CCN(c2ccc(Cl)cc2)C(=O)C1 + Cl,chlorination of the aromatic ring,-29.2,-28.6
CC(=O)NC1CCN(c2ccccc2)C(=O)C1 + ClCl → CC(=O)NC1CCN(c2cccc(Cl)c2)C(=O)C1 + Cl,chlorination of the aromatic ring,-29.3,-28.8
CC(=O)NC1CCN(c2ccccc2)C(=O)C1 + O → CC(=O)O + NC1CCN(c2ccccc2)C(=O)C1,hydrolysis of the C(=O)-N bond,5.4,3.9
O=C(CCc1ccccc1)NC[N+](=O)[O-] + O[N+](=O)[O-] → O=C(CCc1ccc([N+](=O)[O-])cc1)NC[N+](=O)[O-] + O,nitration of the aromatic ring with nitric acid,-30.1,-28.7
O=C(CCc1ccccc1)NC[N+](=O)[O-] + 3 [H][H] → NCNC(=O)CCc1ccccc1 + 2 O,reduction of the nitro group with hydrogen,-106.6,-103.4
O=C(CCc1ccccc1)NC[N+](=O)[O-] + ClCl → O=C(CCc1ccccc1Cl)NC[N+](=O)[O-] + Cl,chlorination of the aromatic ring,-29.6,-28.7
O=C(CCc1ccccc1)NC[N+](=O)[O-] + ClCl → O=C(CCc1ccccc1)NC(Cl)[N+](=O)[O-] + Cl,chlorination of a saturated carbon,-23.7,-23.2
CC(C)COc1cccc(S)c1 + ClCl → CC(C)(Cl)COc1cccc(S)c1 + Cl,chlorination of a saturated carbon,-32.9,-31.9
CC(C)COc1cccc(S)c1 + ClCl → CC(C)COc1cc(S)cc(Cl)c1 + Cl,chlorination of the aromatic ring,-29.3,-28.8
CC(C)COc1cccc(S)c1 + ClCl → CC(CCl)COc1cccc(S)c1 + Cl,chlorination of a saturated carbon,-28.9,-27.9
CC(C)COc1cccc(S)c1 + O[N+](=O)[O-] → CC(C)COc1cc(S)cc([N+](=O)[O-])c1 + O,nitration of the aromatic ring with nitric acid,-30.5,-29.0
CB(C)Cc1ccc(C#N)cc1 + ClCl → CB(C)Cc1ccc(C#N)c(Cl)c1 + Cl,chlorination of the aromatic ring,-27.6,-27.0
CB(C)Cc1ccc(C#N)cc1 + O[N+](=O)[O-] → CB(C)Cc1ccc(C#N)cc1[N+](=O)[O-] + O,nitration of the aromatic ring with nitric acid,-30.9,-26.5
CB(C)Cc1ccc(C#N)cc1 + ClCl → CB(C)C(Cl)c1ccc(C#N)cc1 + Cl,chlorination of a saturated carbon,-27.2,-26.3